**Computed bonds broken and formed (isolated molecules, 298.15 K, bond dissociation enthalpies in kcal/mol, from a machine-learned potential, ±0.6 kcal/mol)**

C#CCCC(N)(O)c1ccc([N+](=O)[O-])cc1 + S (hydrogen sulfide) -> C#CCS + CC(N)(O)c1ccc([N+](=O)[O-])cc1: ΔH 7.2 kcal/mol
  broken: C-C in C#CCCC(N)(O)c1ccc([N+](=O)[O-])cc1 80.5, S-H in S (hydrogen sulfide) 90.9
  formed: C-S in C#CCS 61.5, C-H in CC(N)(O)c1ccc([N+](=O)[O-])cc1 102.7